Bonds broken and formed, calculated (gas phase, 298.15 K, bond dissociation enthalpies in kJ/mol, from a machine-learned potential, ±3 kJ/mol):

CC(=O)Oc1ccncc1OC(C)=O + hydrogen chloride, Cl -> CC(=O)OCl + CC(=O)Oc1ccncc1: ΔH 175.3 kJ/mol
  broken: O-C in CC(=O)Oc1ccncc1OC(C)=O 417.0, Cl-H in hydrogen chloride, Cl 431.1
  formed: O-Cl in CC(=O)OCl 196.7, C-H in CC(=O)Oc1ccncc1 476.1

CC(=O)Oc1cnccc1-c1ccccc1 + hydrogen chloride, Cl -> acetyl chloride, CC(=O)Cl + Oc1cnccc1-c1ccccc1: ΔH 31.2 kJ/mol
  broken: C-O in CC(=O)Oc1cnccc1-c1ccccc1 318.3, Cl-H in hydrogen chloride, Cl 431.1
  formed: C-Cl in acetyl chloride, CC(=O)Cl 352.4, O-H in Oc1cnccc1-c1ccccc1 365.8